Bond lengths and angles of O=CCN[C@@H]1CCCN[C@]1(C(=O)Nc1cnnnc1)[N+](=O)[O-], computed (isolated molecules, atoms numbered as in the SMILES, hydrogens last):

| bond | length (Å) |
| --- | --- |
| O1=C2 | 1.205 |
| C2-C3 | 1.509 |
| C3-N4 | 1.443 |
| N4-C5 | 1.458 |
| C5-C6 | 1.530 |
| C6-C7 | 1.525 |
| C7-C8 | 1.518 |
| C8-N9 | 1.457 |
| N9-C10 | 1.401 |
| C10-C11 | 1.553 |
| C11=O12 | 1.213 |
| C11-N13 | 1.355 |
| N13-C14 | 1.391 |
| C14:C15 | 1.388 |
| C15:N16 | 1.338 |
| N16:N17 | 1.317 |
| N17:N18 | 1.327 |
| N18:C19 | 1.328 |
| C10-N20 | 1.598 |
| N20=O21 | 1.212 |
| N20-O22 | 1.225 |
| C10-C5 | 1.544 |
| C19:C14 | 1.391 |

| angle | value (degrees) |
| --- | --- |
| O1-C2-C3 | 123.8 |
| C2-C3-N4 | 111.3 |
| C3-N4-C5 | 114.9 |
| N4-C5-C6 | 114.7 |
| N4-C5-C10 | 113.7 |
| C6-C5-C10 | 109.9 |
| C5-C6-C7 | 111.3 |
| C6-C7-C8 | 110.2 |
| C7-C8-N9 | 109.1 |
| C8-N9-C10 | 116.2 |
| N9-C10-C11 | 107.5 |
| N9-C10-N20 | 110.2 |
| N9-C10-C5 | 109.4 |
| C11-C10-N20 | 102.2 |